Computed isomers (gas phase, 298.15 K):

**C15H30N2O4SSi (±1.4 kJ/mol)**

| isomer | relative enthalpy (kJ/mol) |
| --- | --- |
| C[Si](C)(C)[C@H]1CC[C@@H](/C=N/O)C[C@H]2[C@H]1CC[C@@H]2S(=O)(=O)CNO | 2.9 |
| C[Si](C)(C)[C@H]1CC[C@H](/C=N\O)C[C@H]2[C@H]1CC[C@@H]2S(=O)(=O)CNO | 0.0 |
| C[Si](C)(C)[C@H]1CC[C@H](/C=N/O)C[C@H]2[C@@H]1CC[C@H]2S(=O)(=O)CNO | 3.0 |
| C[Si](C)(C)[C@H]1CC[C@@H](/C=N/O)C[C@@H]2[C@H]1CC[C@H]2S(=O)(=O)CNO | 1.0 |

**C11H14OS (±1 kJ/mol)**

| isomer | relative enthalpy (kJ/mol) |
| --- | --- |
| CSC/C=C\c1cccc(CO)c1 | 8.8 |
| CSC/C=C/c1cccc(CO)c1 | 0.0 |

**C12H22BrNOS (±1.1 kJ/mol)**

| isomer | relative enthalpy (kJ/mol) |
| --- | --- |
| CC[C@H]1N[C@H](Br)C[C@H]1O[C@H]1CSCC[C@H]1C | 1.1 |
| CC[C@H]1N[C@H](Br)C[C@H]1O[C@H]1CSCC[C@@H]1C | 3.8 |
| CC[C@H]1N[C@H](Br)C[C@@H]1O[C@H]1CSCC[C@H]1C | 0.0 |

**C8H12O5S (±3 kJ/mol)**

| isomer | relative enthalpy (kJ/mol) |
| --- | --- |
| C=C[C@H](O/C=C\OC(C)=O)S(C)(=O)=O | 229.4 |
| C=CCCC(=O)OC(=O)CS(C)(=O)=O | 101.0 |
| C=C[C@H](OC(=O)CS(C)(=O)=O)C(C)=O | 126.5 |
| CC(=O)O[C@H]1CC[C@H](S(C)(=O)=O)C1=O | 44.2 |
| CS(=O)(=O)COCOCc1ccco1 | 233.1 |
| CS(=O)(=O)[C@H]1C[C@H](C(=O)O)CCC1=O | 0.0 |
| CC(=O)CCC(=O)/C=C(\O)S(C)(=O)=O | 108.9 |
| C=CO[C@H](/C=C/C(=O)OC)S(C)(=O)=O | 223.0 |

**C15H17BN4O3 (±1.4 kJ/mol)**

| isomer | relative enthalpy (kJ/mol) |
| --- | --- |
| C#C[C@H](B(O)O)[C@H](c1ccc(C)[nH]1)[C@@]1(N)Cc2ccnnc2O1 | 11.5 |
| C#C[C@H](B(O)O)[C@@H](c1ccc(C)[nH]1)[C@]1(N)Cc2ccnnc2O1 | 0.0 |
| C#C[C@H](B(O)O)[C@@H](c1ccc(C)[nH]1)[C@@]1(N)Cc2ccnnc2O1 | 3.9 |
| C#C[C@H](B(O)O)[C@H](c1ccc(C)[nH]1)[C@]1(N)Cc2ccnnc2O1 | 8.7 |

**C7H13F3Si (±0.9 kJ/mol)**

| isomer | relative enthalpy (kJ/mol) |
| --- | --- |
| C/C(=C\C(F)(F)F)[Si](C)(C)C | 0.0 |
| C/C(=C/C(F)(F)F)[Si](C)(C)C | 5.8 |